Computed acidities of CC(=O)OCCCCOC(C)=O (gas phase, 298.15 K, ±2 kJ/mol):

ion formed               atom  deprotonation enthalpy (kJ/mol)
[CH2-]C(=O)OCCCCOC(C)=O  C     1527.9